Geometry (calculated, gas phase, Å, at the energy minimum)

C=C[C@@H](C=O)S/C=C/S, C6H8OS2

17
C6H8OS2
C -1.1201 0.1564 -2.5621
C -0.6302 -0.2277 -1.3850
C -1.3918 -0.1007 -0.1129
C -1.4546 -1.3621 0.7138
O -0.6700 -2.2733 0.6100
S -0.6847 1.1426 1.0438
C 0.9211 0.4802 1.2861
C 2.0025 1.2320 1.0537
S 3.6614 0.7960 1.3846
H -0.5432 0.0517 -3.4689
H -2.1094 0.5863 -2.6484
H 0.3581 -0.6612 -1.3107
H -2.4041 0.2690 -0.2845
H -2.2423 -1.3671 1.4856
H 0.9991 -0.5222 1.6912
H 1.9026 2.2242 0.6322
H 3.4055 -0.4242 1.8714

Rotational constants (GHz): 1.666, 0.596, 0.573

C=C[C@@H](C=O)S/C=C\S, C6H8OS2

17
C6H8OS2
C 1.6984 -1.4830 1.3672
C 0.5655 -0.9931 0.8676
C 0.1965 -1.1181 -0.5688
C -1.1829 -1.6815 -0.8191
O -2.0584 -1.7071 0.0104
S 0.1939 0.4898 -1.4593
C -0.9953 1.3650 -0.5148
C -0.7744 2.5844 -0.0041
S 0.6846 3.5351 -0.0467
H 2.4127 -2.0027 0.7418
H 1.9403 -1.3751 2.4140
H -0.1450 -0.4797 1.5016
H 0.9300 -1.7072 -1.1223
H -1.3607 -2.0179 -1.8543
H -1.9659 0.9034 -0.3874
H -1.5844 3.0882 0.5069
H 1.4452 2.5992 -0.6329

Rotational constants (GHz): 1.782, 0.692, 0.603

O=S(=O)(c1ccncn1)[C@@H]1Cc2nonc2[C@@H](OC(F)(F)F)C1, C11H9F3N4O4S

32
C11H9F3N4O4S
O -0.1682 -2.9996 -0.0483
S 0.2200 -2.0172 0.9228
O 0.2182 -2.3389 2.3164
C 1.8643 -1.4699 0.4786
C 2.6900 -2.3027 -0.2528
C 3.9684 -1.8095 -0.4897
N 4.3631 -0.6092 -0.0647
C 3.4634 0.1043 0.6119
N 2.2203 -0.2685 0.9187
C -0.7553 -0.5469 0.6862
C -2.1635 -0.8259 1.2303
C -3.0357 0.3084 0.8084
N -4.2208 0.5969 1.2633
O -4.6239 1.7015 0.5496
N -3.6761 2.0900 -0.3501
C -2.6974 1.2459 -0.1991
C -1.4055 1.2391 -0.9412
O -0.5578 2.2309 -0.3187
C 0.2513 2.9045 -1.1505
F 1.0032 3.7108 -0.4302
F -0.4241 3.6298 -2.0428
F 1.0553 2.0914 -1.8534
C -0.7738 -0.1421 -0.7884
H 2.3517 -3.2627 -0.6111
H 4.6955 -2.3895 -1.0420
H 3.7697 1.0847 0.9486
H -0.2557 0.2207 1.2796
H -2.1494 -0.9312 2.3122
H -2.5462 -1.7572 0.8066
H -1.5587 1.4989 -1.9868
H -1.3540 -0.8690 -1.3600
H 0.2318 -0.1177 -1.2032

Rotational constants (GHz): 0.329, 0.206, 0.139

CCCC(C)(C)c1cnc(C(F)(F)F)n1[C@@H](O)c1nnco1, C13H17F3N4O2

39
C13H17F3N4O2
C 1.3830 -0.2813 2.7837
C 0.1987 0.6577 2.9971
C -0.9851 0.4235 2.0553
C -0.9291 1.0871 0.6595
C -1.0433 2.6075 0.8320
C -2.1577 0.6400 -0.1384
C 0.3719 0.8084 -0.0571
C 1.4212 1.6775 -0.2161
N 2.5072 1.0793 -0.7991
C 2.1318 -0.1495 -1.0017
C 3.0193 -1.1668 -1.6521
F 3.2048 -2.2412 -0.8668
F 2.4866 -1.6283 -2.8008
F 4.2006 -0.6564 -1.9308
N 0.8467 -0.4005 -0.5800
C 0.1763 -1.6555 -0.8564
O -0.4461 -2.1607 0.2840
C -0.8180 -1.5402 -1.9757
N -1.9145 -2.2054 -2.0600
N -2.4986 -1.8292 -3.2765
C -1.6842 -0.9810 -3.7957
O -0.5863 -0.7429 -3.0337
H 1.9115 -0.0765 1.8546
H 1.0511 -1.3195 2.7575
H 2.1019 -0.1777 3.5959
H 0.5364 1.6949 2.9397
H -0.1655 0.5203 4.0171
H -1.1236 -0.6495 1.9297
H -1.8954 0.8068 2.5249
H -0.2445 3.0182 1.4457
H -1.9896 2.8323 1.3229
H -1.0298 3.1138 -0.1331
H -2.2545 -0.4405 -0.1736
H -3.0550 1.0279 0.3445
H -2.1314 1.0312 -1.1572
H 1.4606 2.7101 0.0778
H 0.9540 -2.3429 -1.1854
H -1.2391 -2.6321 -0.0021
H -1.7726 -0.4587 -4.7299

Rotational constants (GHz): 0.327, 0.299, 0.202

Clc1ccc(-c2nccc([C@@H]3CO3)n2)cc1, C12H9ClN2O

25
C12H9ClN2O
Cl 2.3597 -5.4119 -0.9201
C 1.6858 -3.8804 -0.4790
C 1.1513 -3.0614 -1.4649
C 0.6113 -1.8347 -1.1058
C 0.6047 -1.4244 0.2286
C 0.0234 -0.1175 0.6077
N 0.0939 0.2351 1.8962
C -0.4428 1.4109 2.2202
C -1.0437 2.2431 1.2909
C -1.0581 1.7846 -0.0209
C -1.6501 2.5839 -1.1217
C -1.1931 3.9567 -1.3648
O -2.4440 3.7004 -0.7308
N -0.5349 0.6104 -0.3680
C 1.1491 -2.2627 1.2032
C 1.6894 -3.4923 0.8548
H 1.1597 -3.3843 -2.4952
H 0.1894 -1.1845 -1.8569
H -0.3891 1.6894 3.2648
H -1.4939 3.1863 1.5587
H -2.0318 2.0048 -1.9527
H -1.2584 4.3667 -2.3636
H -0.4294 4.3701 -0.7180
H 1.1422 -1.9418 2.2337
H 2.1096 -4.1465 1.6038

Rotational constants (GHz): 1.506, 0.189, 0.170

CN(CBr)c1sncc1OC(=O)c1cccc2c1CCCC2, C16H17BrN2O2S

39
C16H17BrN2O2S
C 1.5492 -2.0566 -4.9345
N 1.0361 -1.5286 -3.6792
C 1.2060 -0.1439 -3.4974
Br -0.0254 0.9700 -4.6317
C -0.1254 -2.1263 -3.2061
S -0.8015 -3.5373 -3.9225
N -2.0657 -3.6721 -2.8742
C -2.0195 -2.6819 -2.0094
C -0.9398 -1.7803 -2.1506
O -0.7320 -0.6357 -1.4100
C -0.8397 -0.7064 -0.0451
O -1.0988 -1.7266 0.5311
C -0.6083 0.6309 0.5568
C -0.8052 1.7584 -0.2430
C -0.6546 3.0267 0.2960
C -0.3007 3.1567 1.6286
C -0.0831 2.0418 2.4402
C -0.2317 0.7520 1.9115
C 0.0138 -0.4644 2.7776
C 0.7605 -0.1454 4.0653
C 0.1343 1.0535 4.7566
C 0.3199 2.2789 3.8777
H 0.8782 -1.8333 -5.7684
H 1.6783 -3.1338 -4.8494
H 2.5194 -1.6076 -5.1287
H 2.1964 0.1584 -3.8128
H 0.9759 0.1749 -2.4933
H -2.7757 -2.6115 -1.2432
H -1.0911 1.6369 -1.2770
H -0.8203 3.9005 -0.3173
H -0.1892 4.1430 2.0620
H -0.9496 -0.9197 3.0171
H 0.5516 -1.2191 2.2065
H 0.7509 -1.0234 4.7111
H 1.8080 0.0782 3.8433
H -0.9311 0.8657 4.9146
H 0.5819 1.2255 5.7353
H -0.2453 3.1281 4.2645
H 1.3735 2.5740 3.8983

Rotational constants (GHz): 0.356, 0.120, 0.098